## Computed enthalpies of isomers (gas phase, 298.15 K, ±0.2 kcal/mol)

### C5H7NOS

isomer: enthalpy above the lowest of these (kcal/mol)
- CS[C@H]1O[C@@H]1CC#N: 0.0
- CS[C@H]1O[C@H]1CC#N: 0.1

### C5H8BrN

- C=CC[C@H]1C[N@]1Br: 0.0
- C=CC[C@H]1C[N@@]1Br: 1.9

### C14H18O2S

- c1ccc2c(c1)CCC[C@H]2CO[C@@H]1OCCS1: 0.0
- c1ccc2c(c1)CCC[C@H]2CO[C@H]1OCCS1: 0.2

### C13H12O2

- CC#C[C@H](O)/C=C/C(=O)c1ccccc1: 0.0
- CC#C[C@H](O)/C=C\C(=O)c1ccccc1: 0.1

### C7H10O2

- C=C/C=C/CC(=O)OC: 0.0
- C=C/C=C\CC(=O)OC: 1.2

### C9H12O

- C=CCC(=O)/C=C/C1CC1: 0.0
- C=CCC(=O)/C=C\C1CC1: 1.5